## Conformers (computed, isolated molecules, atoms numbered as in the SMILES, hydrogens last, machine-learned potential, ±0.1 kcal/mol)

### CC(=O)OOCc1ccc(F)cc1

conformer: shape | ΔE (kcal/mol)
1: C1-C2-O4-O5 -172°; C2-O4-O5-C6 -91°; O4-O5-C6-C7 172°; O5-C6-C7-C8 -72° | 0.00
2: C1-C2-O4-O5 -179°; C2-O4-O5-C6 -123°; O4-O5-C6-C7 66°; O5-C6-C7-C8 -134° | 0.04
3: C1-C2-O4-O5 177°; C2-O4-O5-C6 88°; O4-O5-C6-C7 -176°; O5-C6-C7-C8 -103° | 0.09
4: C1-C2-O4-O5 -176°; C2-O4-O5-C6 -86°; O4-O5-C6-C7 -61°; O5-C6-C7-C8 -57° | 0.60
5: C1-C2-O4-O5 2°; C2-O4-O5-C6 119°; O4-O5-C6-C7 -72°; O5-C6-C7-C8 -87° | 0.83

### CCCC(=O)OOC

1: C1-C2-C3-C4 -67°; C2-C3-C4-O5 -33°; C3-C4-O6-O7 173°; C4-O6-O7-C8 91° | 0.00
2: C1-C2-C3-C4 -66°; C2-C3-C4-O5 -40°; C3-C4-O6-O7 174°; C4-O6-O7-C8 90° | 0.02
3: C1-C2-C3-C4 69°; C2-C3-C4-O5 28°; C3-C4-O6-O7 -171°; C4-O6-O7-C8 -91° | 0.03
4: C1-C2-C3-C4 -69°; C2-C3-C4-O5 -28°; C3-C4-O6-O7 -179°; C4-O6-O7-C8 -88° | 0.14
5: C1-C2-C3-C4 -179°; C2-C3-C4-O5 9°; C3-C4-O6-O7 177°; C4-O6-O7-C8 90° | 0.41

### CCCOOC(C)=O

1: C1-C2-C3-O4 -67°; C2-C3-O4-O5 177°; C3-O4-O5-C6 -91°; O4-O5-C6-C7 -177° | 0.00
2: C1-C2-C3-O4 180°; C2-C3-O4-O5 -179°; C3-O4-O5-C6 -91°; O4-O5-C6-C7 -173° | 0.02
3: C1-C2-C3-O4 62°; C2-C3-O4-O5 75°; C3-O4-O5-C6 -116°; O4-O5-C6-C7 -176° | 0.05
4: C1-C2-C3-O4 65°; C2-C3-O4-O5 -177°; C3-O4-O5-C6 -90°; O4-O5-C6-C7 -178° | 0.14
5: C1-C2-C3-O4 -175°; C2-C3-O4-O5 -71°; C3-O4-O5-C6 111°; O4-O5-C6-C7 177° | 0.66

### COC(=O)COOC(C)=O

1: C1-O2-C3-O4 0°; O2-C3-C5-O6 172°; C3-C5-O6-O7 -72°; C5-O6-O7-C8 133°; O6-O7-C8-C9 2° | 0.00
2: C1-O2-C3-O4 -7°; O2-C3-C5-O6 -83°; C3-C5-O6-O7 -70°; C5-O6-O7-C8 100°; O6-O7-C8-C9 -178° | 0.67
3: C1-O2-C3-O4 -1°; O2-C3-C5-O6 -177°; C3-C5-O6-O7 -68°; C5-O6-O7-C8 132°; O6-O7-C8-C9 -173° | 1.02
4: C1-O2-C3-O4 -1°; O2-C3-C5-O6 173°; C3-C5-O6-O7 -68°; C5-O6-O7-C8 -88°; O6-O7-C8-C9 -176° | 1.04
5: C1-O2-C3-O4 -2°; O2-C3-C5-O6 -16°; C3-C5-O6-O7 -68°; C5-O6-O7-C8 138°; O6-O7-C8-C9 4° | 1.08

### COCCOOC(C)=O

1: C1-O2-C3-C4 -170°; O2-C3-C4-O5 80°; C3-C4-O5-O6 -74°; C4-O5-O6-C7 100°; O5-O6-C7-C8 -176° | 0.00
2: C1-O2-C3-C4 -72°; O2-C3-C4-O5 86°; C3-C4-O5-O6 -179°; C4-O5-O6-C7 94°; O5-O6-C7-C8 179° | 1.65
3: C1-O2-C3-C4 180°; O2-C3-C4-O5 176°; C3-C4-O5-O6 74°; C4-O5-O6-C7 -109°; O5-O6-C7-C8 -173° | 1.86
4: C1-O2-C3-C4 -84°; O2-C3-C4-O5 77°; C3-C4-O5-O6 -179°; C4-O5-O6-C7 -89°; O5-O6-C7-C8 -177° | 2.17
5: C1-O2-C3-C4 177°; O2-C3-C4-O5 -73°; C3-C4-O5-O6 172°; C4-O5-O6-C7 -112°; O5-O6-C7-C8 -1° | 2.58

### COOC(=O)CB(O)O

1: C1-O2-O3-C4 -90°; O2-O3-C4-O5 7°; O3-C4-C6-B7 67°; C4-C6-B7-O8 146°; C6-B7-O8-H15 178° | 0.00
2: C1-O2-O3-C4 -91°; O2-O3-C4-O5 5°; O3-C4-C6-B7 -136°; C4-C6-B7-O8 -26°; C6-B7-O8-H15 2°; hydrogen bond O8-H···O5 1.99 Å | 0.70
3: C1-O2-O3-C4 -91°; O2-O3-C4-O5 6°; O3-C4-C6-B7 138°; C4-C6-B7-O8 -157°; C6-B7-O8-H15 3°; hydrogen bond O9-H···O5 1.99 Å | 0.75
4: C1-O2-O3-C4 128°; O2-O3-C4-O5 -173°; O3-C4-C6-B7 -71°; C4-C6-B7-O8 -38°; C6-B7-O8-H15 -3° | 4.18
5: C1-O2-O3-C4 -89°; O2-O3-C4-O5 2°; O3-C4-C6-B7 -89°; C4-C6-B7-O8 4°; C6-B7-O8-H15 -180° | 4.25